## Computed enthalpies of isomers (gas phase, 298.15 K)

### C5H8F3NO (±0.2 kcal/mol)

| isomer | ΔH relative to the lowest isomer listed (kcal/mol) |
| --- | --- |
| CCC/N=C\OC(F)(F)F | 0.0 |
| CCC/N=C/OC(F)(F)F | 0.1 |

### C6H14BNO4 (±0.2 kcal/mol)

| isomer | ΔH relative to the lowest isomer listed (kcal/mol) |
| --- | --- |
| CO/C(CB(O)O)=N/CCCO | 0.0 |
| CO/C(CB(O)O)=N\CCCO | 0.4 |

### C12H12N2O (±0.7 kcal/mol)

| isomer | ΔH relative to the lowest isomer listed (kcal/mol) |
| --- | --- |
| CC(=O)Nc1ccc2cccc(N)c2c1 | 0.0 |
| NCc1ccc2cccc(C(N)=O)c2c1 | 4.1 |
| C=Cc1cc2cccc(NC(C)=O)c2[nH]1 | 13.4 |
| OCc1ncc(Cc2ccccc2)cn1 | 27.0 |
| CC(=O)Cc1cc(-c2ccccc2)[nH]n1 | 28.9 |
| CC(=O)Nc1cccc(C2CC2)c1C#N | 31.5 |
| C=CCNC(=O)Cc1ccc(C#N)cc1 | 31.7 |
| NC(=O)[C@H]1C=C[C@@H](c2ccncc2)C=C1 | 32.0 |
| N#Cc1cccc(NC(=O)CC2CC2)c1 | 35.9 |
| C=CCC(=N)OCc1ccc(C#N)cc1 | 48.1 |
| c1ccc(Cc2cc([C@@H]3CO3)n[nH]2)cc1 | 60.4 |
| C#CC[C@@](N)(C#N)c1ccc(OC)cc1 | 79.5 |

### C5H8F3NS (±0.5 kcal/mol)

| isomer | ΔH relative to the lowest isomer listed (kcal/mol) |
| --- | --- |
| FC(F)(F)N1CC[C@@H](S)C1 | 0.0 |
| CSC/C=N/CC(F)(F)F | 10.1 |
| CSC/N=C/CC(F)(F)F | 11.0 |

### C8H11NO4 (±0.2 kcal/mol)

| isomer | ΔH relative to the lowest isomer listed (kcal/mol) |
| --- | --- |
| O=C1NC(=O)[C@@H](CCO)[C@@H]1[C@H]1CO1 | 0.0 |
| O=C1NC(=O)[C@@H](CCO)[C@@H]1[C@@H]1CO1 | 0.3 |
| O=C1NC(=O)[C@@H](CCO)[C@H]1[C@H]1CO1 | 1.2 |
| O=C1NC(=O)[C@@H](CCO)[C@H]1[C@@H]1CO1 | 2.2 |

### C6H12OSSi (±0.19 kcal/mol)

| isomer | ΔH relative to the lowest isomer listed (kcal/mol) |
| --- | --- |
| C=C[C@@H]([SiH3])O/C=C/SC | 0.0 |
| C=C[C@@H]([SiH3])O/C=C\SC | 0.1 |

### C5H7N5O2 (±0.5 kcal/mol)

| isomer | ΔH relative to the lowest isomer listed (kcal/mol) |
| --- | --- |
| NCNC(=O)Oc1ccnnn1 | 0.0 |
| COC(=O)c1nncnc1NN | 4.3 |
| CC(=O)O/N=C(/C)c1nnn[nH]1 | 20.1 |
| C=CCCn1nnnc1[N+](=O)[O-] | 84.4 |

### C11H19F2NO4S (±0.3 kcal/mol)

| isomer | ΔH relative to the lowest isomer listed (kcal/mol) |
| --- | --- |
| CCO[C@@H]1O[C@@H](F)[C@@H](O)[C@](F)(S)[C@@H]2CCNC[C@@]12O | 0.0 |
| CCO[C@@H]1O[C@@H](F)[C@@H](O)[C@](F)(S)[C@H]2CCNC[C@@]12O | 1.5 |
| CCO[C@@H]1O[C@@H](F)[C@@H](O)[C@](F)(S)[C@H]2CCNC[C@]12O | 2.9 |
| CCO[C@@H]1O[C@@H](F)[C@@H](O)[C@@](F)(S)[C@@H]2CCNC[C@]12O | 6.2 |